Calculated bonds broken and formed (isolated molecules, 298.15 K, bond dissociation enthalpies in kcal/mol, ±0.5 kcal/mol)

COc1cnccc1F + [H][H] (hydrogen) -> C (methane) + Oc1cnccc1F: ΔH -25.0 kcal/mol
  broken: C-O in COc1cnccc1F 64.9, H-H in [H][H] (hydrogen) 104.1
  formed: C-H in C (methane) 104.7, O-H in Oc1cnccc1F 89.3